# Effects of one substituent, calculated (isolated molecules, 298.15 K, ±2 kJ/mol)

## Bond dissociation enthalpy

substituent,molecule,product,bond dissociation enthalpy (kJ/mol)
methylsulfonyl,CS(=O)(=O)CC(=O)c1cccc(O)c1,CS(=O)(=O)CC(=O)c1cc[c]c(O)c1 + [H],477
methylthio,CSCC(=O)c1cccc(O)c1,CSCC(=O)c1cc[c]c(O)c1 + [H],477
mercapto,O=C(CS)c1cccc(O)c1,O=C(CS)c1cc[c]c(O)c1 + [H],478
vinyl,C=CCC(=O)c1cccc(O)c1,C=CCC(=O)c1cc[c]c(O)c1 + [H],478
nitro,O=C(C[N+](=O)[O-])c1cccc(O)c1,O=C(C[N+](=O)[O-])c1cc[c]c(O)c1 + [H],479

## Hydrogenation of the C=O bond with [H][H]

substituent,molecule,product,reaction enthalpy (kJ/mol)
acetoxy,COc1ccc(CC(=O)COC(C)=O)cc1,COc1ccc(CC(O)COC(C)=O)cc1,-71
H,COc1ccc(CC(C)=O)cc1,COc1ccc(CC(C)O)cc1,-64
cyclopropyl,COc1ccc(CC(=O)CC2CC2)cc1,COc1ccc(CC(O)CC2CC2)cc1,-64
methyl,CCC(=O)Cc1ccc(OC)cc1,CCC(O)Cc1ccc(OC)cc1,-63
hydroxymethyl,COc1ccc(CC(=O)CCO)cc1,COc1ccc(CC(O)CCO)cc1,-63

## Proton affinity

substituent,molecule,product,proton affinity (kJ/mol)
methylsulfonyl,CS(=O)(=O)COC(=O)CF,CS(=O)(=O)C[OH+]C(=O)CF,718
dimethylphosphino,CP(C)COC(=O)CF,CP(C)C[OH+]C(=O)CF,753
4-fluorophenyl,O=C(CF)OCc1ccc(F)cc1,O=C(CF)[OH+]Cc1ccc(F)cc1,753
tert-butyl,CC(C)(C)COC(=O)CF,CC(C)(C)C[OH+]C(=O)CF,758
phenyl,O=C(CF)OCc1ccccc1,O=C(CF)[OH+]Cc1ccccc1,762